Computed reaction enthalpies from bond strengths (gas phase, 298.15 K, bond dissociation enthalpies in kJ/mol, from a machine-learned potential, ±1.9 kJ/mol)

C#Cc1ccc(F)nn1 + ClCl → Cl + C#Cc1cc(Cl)c(F)nn1
Broken: H-C in C#Cc1ccc(F)nn1 474.1, Cl-Cl in ClCl 242.0
Formed: H-Cl in Cl 431.1, C-Cl in C#Cc1cc(Cl)c(F)nn1 392.1
ΔH = 716.1 - 823.2 = -107.1 kJ/mol

CCCC(C)CF + Cl → CCl + CCC(C)CF
Broken: C-C in CCCC(C)CF 372.0, Cl-H in Cl 431.1
Formed: C-Cl in CCl 349.7, C-H in CCC(C)CF 422.2
ΔH = 803.1 - 771.9 = 31.2 kJ/mol

O=C=NCCF + Br → O=C=NCBr + CF
Broken: C-C in O=C=NCCF 358.6, Br-H in Br 364.7
Formed: C-Br in O=C=NCBr 250.6, C-H in CF 422.7
ΔH = 723.3 - 673.3 = 50.0 kJ/mol